## Reaction energies (calculated, isolated molecules, 298.15 K, machine-learned potential, ±3 kJ/mol)

reaction: heat of reaction (kJ/mol) | Gibbs energy of reaction (kJ/mol)
- Cc1csc(CN)n1 + chlorine (ClCl) = Cc1nc(CN)sc1Cl + hydrogen chloride (Cl): -105 | -104
- Cc1csc(CN)n1 + methane (C) = methylamine (CN) + Cc1csc(C)n1: 17 | 7
- Cc1csc(CN)n1 + chlorine (ClCl) = NCc1nc(CCl)cs1 + hydrogen chloride (Cl): -109 | -107
- Cc1csc(CN)n1 + nitric acid (O[N+](=O)[O-]) = Cc1nc(CN)sc1[N+](=O)[O-] + water (O): -105 | -99
- CCC1CCN(CO)C1 + chlorine (ClCl) = CCC1CCN(C(O)Cl)C1 + hydrogen chloride (Cl): -148 | -145
- CCC1CCN(CO)C1 + methane (C) = ethane (CC) + CC1CCN(CO)C1: 12 | 8
- CCC1CCN(CO)C1 = CCC1CCN(C=O)C1 + hydrogen ([H][H]): 2 | -35
- CCC1CCN(CO)C1 + chlorine (ClCl) = OCN1CCC(CCCl)C1 + hydrogen chloride (Cl): -121 | -118
- CC(=O)Oc1cccc(C(=O)OCBr)c1 + water (O) = acetic acid (CC(=O)O) + O=C(OCBr)c1cccc(O)c1: -4 | -12
- CC(=O)Oc1cccc(C(=O)OCBr)c1 + chlorine (ClCl) = CC(=O)Oc1cc(C(=O)OCBr)ccc1Cl + hydrogen chloride (Cl): -118 | -115
- CC(=O)Oc1cccc(C(=O)OCBr)c1 + chlorine (ClCl) = CC(=O)Oc1cccc(C(=O)OC(Cl)Br)c1 + hydrogen chloride (Cl): -103 | -101
- CC(=O)Oc1cccc(C(=O)OCBr)c1 + chlorine (ClCl) = CC(=O)Oc1cc(Cl)cc(C(=O)OCBr)c1 + hydrogen chloride (Cl): -118 | -115
- CC(=O)NCC(=N)C(N)=O + chlorine (ClCl) = N=C(CNC(=O)CCl)C(N)=O + hydrogen chloride (Cl): -108 | -108
- CC(=O)NCC(=N)C(N)=O + chlorine (ClCl) = CC(=O)NC(Cl)C(=N)C(N)=O + hydrogen chloride (Cl): -118 | -119
- CC(=O)NCC(=N)C(N)=O + hydrogen ([H][H]) = CC(=O)NCC(N)C(N)=O: -100 | -66
- CC(=O)NCC(=N)C(N)=O + methane (C) = CC(=N)C(N)=O + N-methylacetamide (CNC(C)=O): 21 | 2
- O=S(=O)(NCS)c1ccccc1 + chlorine (ClCl) = O=S(=O)(NC(S)Cl)c1ccccc1 + hydrogen chloride (Cl): -120 | -115
- O=S(=O)(NCS)c1ccccc1 + chlorine (ClCl) = O=S(=O)(NCS)c1cccc(Cl)c1 + hydrogen chloride (Cl): -118 | -115
- O=S(=O)(NCS)c1ccccc1 + chlorine (ClCl) = O=S(=O)(NCS)c1ccccc1Cl + hydrogen chloride (Cl): -111 | -108
- O=S(=O)(NCS)c1ccccc1 + nitric acid (O[N+](=O)[O-]) = O=[N+]([O-])c1ccc(S(=O)(=O)NCS)cc1 + water (O): -117 | -111
- CC(=O)OC(O)C(=O)OCCc1ccccc1 + chlorine (ClCl) = CC(=O)OC(O)C(=O)OCC(Cl)c1ccccc1 + hydrogen chloride (Cl): -125 | -119
- CC(=O)OC(O)C(=O)OCCc1ccccc1 + chlorine (ClCl) = CC(=O)OC(O)C(=O)OCCc1ccc(Cl)cc1 + hydrogen chloride (Cl): -127 | -122
- CC(=O)OC(O)C(=O)OCCc1ccccc1 + nitric acid (O[N+](=O)[O-]) = CC(=O)OC(O)C(=O)OCCc1ccc([N+](=O)[O-])cc1 + water (O): -125 | -117
- CC(=O)OC(O)C(=O)OCCc1ccccc1 + nitric acid (O[N+](=O)[O-]) = CC(=O)OC(O)C(=O)OCCc1ccccc1[N+](=O)[O-] + water (O): -118 | -110